**Calculated reaction enthalpies from bond strengths (gas phase, 298.15 K, bond dissociation enthalpies in kcal/mol, ±0.4 kcal/mol)**

Sc1csc(Cl)n1 + [H][H] -> S + Clc1nccs1: ΔH -12.2 kcal/mol
  broken: S-C in Sc1csc(Cl)n1 89.5, H-H in [H][H] 104.1
  formed: S-H in S 90.9, C-H in Clc1nccs1 114.9